# Effects of one substituent (calculated, isolated molecules, 298.15 K, ±0.02 eV)

## Bond dissociation enthalpy

substituent: molecule | product | bond dissociation enthalpy (eV)
H: Brc1ccccc1 (bromobenzene) | Brc1c[c]ccc1 + [H] | 4.891
ethyl: CCc1ccccc1Br | CCc1cc[c]cc1Br + [H] | 4.901
isopropyl: CC(C)c1ccccc1Br | CC(C)c1cc[c]cc1Br + [H] | 4.903
nitro: O=[N+]([O-])c1ccccc1Br | O=[N+]([O-])c1cc[c]cc1Br + [H] | 4.922
methoxy: COc1ccccc1Br | COc1cc[c]cc1Br + [H] | 4.933

## Deprotonation enthalpy

substituent: molecule | product | deprotonation enthalpy (eV)
bromo: O=[N+]([O-])C1CN(Br)CCO1 | O=[N+]([O-])[C-]1CN(Br)CCO1 | 15.070
hydroxy: O=[N+]([O-])C1CN(O)CCO1 | O=[N+]([O-])[C-]1CN(O)CCO1 | 15.166
amino: NN1CCOC([N+](=O)[O-])C1 | NN1CCO[C-]([N+](=O)[O-])C1 | 15.401
ethyl: CCN1CCOC([N+](=O)[O-])C1 | CCN1CCO[C-]([N+](=O)[O-])C1 | 15.570
cyclopropyl: O=[N+]([O-])C1CN(C2CC2)CCO1 | O=[N+]([O-])[C-]1CN(C2CC2)CCO1 | 15.593

substituent: molecule | product | deprotonation enthalpy (eV)
carbamoyl: NC(=O)C(N)C(=O)OCc1ccccc1 | NC(=O)[C-](N)C(=O)OCc1ccccc1 | 14.911
ethynyl: C#CC(N)C(=O)OCc1ccccc1 | C#C[C-](N)C(=O)OCc1ccccc1 | 15.190
phenyl: NC(C(=O)OCc1ccccc1)c1ccccc1 | N[C-](C(=O)OCc1ccccc1)c1ccccc1 | 15.329
acetamido: CC(=O)NC(N)C(=O)OCc1ccccc1 | CC(=O)N[C-](N)C(=O)OCc1ccccc1 | 15.468
hydroxy: NC(O)C(=O)OCc1ccccc1 | N[C-](O)C(=O)OCc1ccccc1 | 16.021